Geometry of OB(O)[C@H]1CCC[C@H]1/N=N/c1nnno1, C6H10BN5O3 (calculated, gas phase, Å, at the energy minimum)

Rotational constants (GHz): 1.140, 0.367, 0.304

25
C6H10BN5O3
O -0.36 -1.78 1.69
B -1.06 -0.66 1.35
O -1.48 0.29 2.23
C -1.40 -0.48 -0.19
C -2.28 0.72 -0.56
C -1.90 1.02 -2.01
C -0.38 0.89 -1.98
C -0.11 -0.30 -1.05
N 0.98 0.03 -0.14
N 1.98 -0.71 -0.27
C 2.93 -0.45 0.73
N 2.75 -0.38 2.01
N 4.02 -0.24 2.50
N 4.89 -0.23 1.60
O 4.20 -0.38 0.36
H -0.02 -1.79 2.59
H -1.21 0.15 3.14
H -1.87 -1.40 -0.54
H -2.04 1.58 0.07
H -3.34 0.51 -0.42
H -2.34 0.27 -2.67
H -2.23 2.01 -2.35
H 0.07 0.75 -2.96
H 0.05 1.79 -1.53
H 0.15 -1.21 -1.60